**Electron affinities of radicals (calculated, isolated molecules, 298.15 K, from a machine-learned potential, ±0.02 eV)**

| radical | anion | electron affinity (eV) |
| --- | --- | --- |
| CC#CC(Cl)CCC[NH] | CC#CC(Cl)CCC[NH-] | 1.152 |
| CC(=O)[C](Cl)CCCN | CC(=O)[C-](Cl)CCCN | 1.861 |
| [CH2]C(=O)C(Cl)CCCN | [CH2-]C(=O)C(Cl)CCCN | 2.446 |